# Heats of reaction, computed (gas phase, 298.15 K, ±3 kJ/mol)

reaction: ΔH (kJ/mol) | Gibbs energy of reaction (kJ/mol)
C=CC(OC#N)C(C)(C)C + hydrogen chloride, Cl -> CC(C)(C)C(CCCl)OC#N: -61 | -14
C=CC(OC#N)C(C)(C)C + 1,3-butadiene, C=CC=C -> CC(C)(C)C(OC#N)C1CC=CCC1: -155 | -90